A distorted molecule, calculated positions (bohr) and forces (hartree/bohr, ±0.00018). Atoms in the order of the SMILES, hydrogens last

NC[C@@H](O)[C@@H](O)[C@@H]1CO1

Energy above the relaxed shape: 0.4142 hartree

20
positions, forces
N 1.169 0.888 3.518 0.1101 -0.0900 0.0674
C 2.663 -0.290 1.205 0.0345 -0.0495 0.2405
C 1.094 -2.111 0.516 0.0746 -0.0078 -0.3459
O -0.243 -3.537 1.556 -0.1536 -0.0987 0.2396
C -0.370 -1.083 -1.894 0.0471 0.1021 0.0026
O -2.135 -2.334 -2.979 -0.0863 -0.1976 0.0216
C -1.882 0.977 -1.044 -0.0410 0.0339 0.0580
C -2.506 3.129 -2.733 -0.0949 -0.0027 0.2269
O -0.603 3.166 -0.542 0.0003 0.0502 -0.0248
H 0.558 2.437 2.991 -0.0374 0.0901 -0.0285
H 2.605 1.239 5.103 -0.0524 -0.0115 -0.0551
H 3.931 0.704 0.490 0.0831 0.0981 -0.0960
H 4.681 -1.646 2.306 -0.0524 0.0312 -0.0095
H 2.253 -3.812 -1.398 -0.0002 0.0296 0.0449
H -0.705 -2.203 3.658 0.0197 -0.0312 -0.0680
H 0.580 -0.152 -3.487 0.0355 -0.0107 0.0085
H -2.488 -3.906 -1.465 0.0065 0.0586 -0.0666
H -3.074 0.329 0.653 0.0007 0.0144 -0.0310
H -1.845 3.143 -4.340 0.0688 0.0082 -0.1624
H -4.305 4.212 -2.108 0.0373 -0.0168 -0.0220

Bond to hydrogen, length, relaxed length, force on H away from its neighbour:
N1–H10 1.747 1.911 0.1016
N1–H11 2.167 1.906 -0.0769
C2–H12 1.763 2.064 0.1540
C2–H13 2.669 2.057 -0.0594
C3–H14 2.811 2.063 -0.0486
O4–H15 2.532 1.835 -0.0765
C5–H16 2.075 2.064 0.0049
O6–H17 2.211 1.824 -0.0883
C7–H18 2.173 2.048 -0.0289
C8–H19 1.738 2.045 0.1764
C8–H20 2.191 2.044 -0.0452